## Calculated tautomeric equilibria (gas phase, 298.15 K, machine-learned potential, ±0.3 kcal/mol)

tautomer A: tautomer B; ΔH (A to B) (kcal/mol); ΔG (A to B) (kcal/mol)
OC=CC(=CO)CCl: O=CCC(C=O)CCl; -13.5; -13.6
O=CCC(=CO)CCl: O=CCC(C=O)CCl; -7.9; -8.0
O=CC(C=CO)CCl: O=CCC(C=O)CCl; -7.7; -8.5
O=CC(O)C=CO: O=CCC(O)C=O; -5.8; -6.3
OC=CC(O)=CO: O=CCC(O)C=O; -11.5; -11.3
O=CC=C(O)CO: O=CCC(O)C=O; 3.3; 2.8
O=C(C=CO)CO: O=CCC(O)C=O; 6.8; 6.1
OC=CCB(O)O: O=CCCB(O)O; -10.6; -9.9
OC=CCBr: O=CCCBr; -7.3; -7.6
OC=CCC(F)(F)F: O=CCCC(F)(F)F; -8.9; -8.9
OC=CCCCl: O=CCCCCl; -8.7; -9.0
C#CCC(C)C=CO: C#CCC(C)CC=O; -8.4; -8.6
C=C(C)C(C)C=CO: C=C(C)C(C)CC=O; -6.8; -7.4